**Conformers (computed, gas phase, atoms numbered as in the SMILES, hydrogens last, ±0.1 kcal/mol)**

NNc1cnnnc1CBr:

| conformer | shape | relative energy (kcal/mol) |
| --- | --- | --- |
| 1 | H11-N1-N2-C3 -99°; N1-N2-C3-C4 -12°; N7-C8-C9-Br10 113° | 0.00 |
| 2 | H11-N1-N2-C3 136°; N1-N2-C3-C4 150°; N7-C8-C9-Br10 113° | 3.80 |
| 3 | H11-N1-N2-C3 40°; N1-N2-C3-C4 -150°; N7-C8-C9-Br10 -113° | 4.39 |
| 4 | H11-N1-N2-C3 28°; N1-N2-C3-C4 -149°; N7-C8-C9-Br10 93° | 4.72 |

NNc1cnnnc1OC(=O)c1nscc1SCS(N)(=O)=O:

| conformer | shape | relative energy (kcal/mol) |
| --- | --- | --- |
| 1 | H23-N1-N2-C3 -140°; N1-N2-C3-C4 16°; N7-C8-O9-C10 -35°; C8-O9-C10-O11 134°; O9-C10-C12-N13 -43°; hydrogen bond N20-H···N6 1.99 Å | 0.00 |
| 2 | H23-N1-N2-C3 -92°; N1-N2-C3-C4 -20°; N7-C8-O9-C10 116°; C8-O9-C10-O11 5°; O9-C10-C12-N13 149°; hydrogen bond N2-H···O22 2.14 Å | 0.46 |
| 3 | H23-N1-N2-C3 53°; N1-N2-C3-C4 7°; N7-C8-O9-C10 -58°; C8-O9-C10-O11 -11°; O9-C10-C12-N13 36°; hydrogen bond N20-H···N7 2.11 Å | 1.27 |
| 4 | H23-N1-N2-C3 102°; N1-N2-C3-C4 16°; N7-C8-O9-C10 -45°; C8-O9-C10-O11 171°; O9-C10-C12-N13 129°; hydrogen bond N2-H···O21 2.16 Å; hydrogen bond N20-H···O11 2.02 Å | 2.01 |
| 5 | H23-N1-N2-C3 -137°; N1-N2-C3-C4 15°; N7-C8-O9-C10 36°; C8-O9-C10-O11 -147°; O9-C10-C12-N13 34°; hydrogen bond N20-H···O11 2.01 Å | 2.06 |

NNc1cnsc1CO:

| conformer | shape | relative energy (kcal/mol) |
| --- | --- | --- |
| 1 | H10-N1-N2-C3 -35°; N1-N2-C3-C4 -24°; S6-C7-C8-O9 128°; C7-C8-O9-H16 -60° | 0.00 |
| 2 | H10-N1-N2-C3 161°; N1-N2-C3-C4 162°; S6-C7-C8-O9 126°; C7-C8-O9-H16 66° | 0.54 |
| 3 | H10-N1-N2-C3 -38°; N1-N2-C3-C4 146°; S6-C7-C8-O9 128°; C7-C8-O9-H16 -49°; hydrogen bond N1-H···O9 2.26 Å | 0.74 |
| 4 | H10-N1-N2-C3 150°; N1-N2-C3-C4 -39°; S6-C7-C8-O9 -136°; C7-C8-O9-H16 55° | 0.75 |
| 5 | H10-N1-N2-C3 -27°; N1-N2-C3-C4 110°; S6-C7-C8-O9 134°; C7-C8-O9-H16 32° | 1.22 |

NNc1cnsn1:

| conformer | shape | relative energy (kcal/mol) |
| --- | --- | --- |
| 1 | H8-N1-N2-C3 29°; N1-N2-C3-C4 -166° | 0.00 |
| 2 | H8-N1-N2-C3 -94°; N1-N2-C3-C4 -29° | 1.04 |
| 3 | H8-N1-N2-C3 35°; N1-N2-C3-C4 29° | 1.64 |